## Calculated conformers (gas phase, atoms numbered as in the SMILES, hydrogens last, from a machine-learned potential, ±0.1 kcal/mol)

### CC(=O)NCOCCC#N

conformer,shape,energy above the lowest (kcal/mol)
1,C1-C2-N4-C5 176°; C2-N4-C5-O6 -100°; N4-C5-O6-C7 68°; C5-O6-C7-C8 -129°; O6-C7-C8-C9 64°,0.00
2,C1-C2-N4-C5 -175°; C2-N4-C5-O6 108°; N4-C5-O6-C7 -95°; C5-O6-C7-C8 65°; O6-C7-C8-C9 49°,1.40
3,C1-C2-N4-C5 -179°; C2-N4-C5-O6 98°; N4-C5-O6-C7 -67°; C5-O6-C7-C8 -66°; O6-C7-C8-C9 -54°,1.54
4,C1-C2-N4-C5 -172°; C2-N4-C5-O6 84°; N4-C5-O6-C7 -140°; C5-O6-C7-C8 85°; O6-C7-C8-C9 -179°,3.28
5,C1-C2-N4-C5 11°; C2-N4-C5-O6 71°; N4-C5-O6-C7 65°; C5-O6-C7-C8 173°; O6-C7-C8-C9 -66°,4.47

### CC(=O)NCOCCN

conformer,shape,energy above the lowest (kcal/mol)
1,C1-C2-N4-C5 -172°; C2-N4-C5-O6 79°; N4-C5-O6-C7 -163°; C5-O6-C7-C8 98°; O6-C7-C8-N9 -66°; hydrogen bond N9-H···O3 2.14 Å,0.00
2,C1-C2-N4-C5 -179°; C2-N4-C5-O6 97°; N4-C5-O6-C7 -64°; C5-O6-C7-C8 -73°; O6-C7-C8-N9 165°,0.39
3,C1-C2-N4-C5 22°; C2-N4-C5-O6 67°; N4-C5-O6-C7 82°; C5-O6-C7-C8 -73°; O6-C7-C8-N9 84°; hydrogen bond N4-H···N9 2.10 Å,0.61
4,C1-C2-N4-C5 -18°; C2-N4-C5-O6 -72°; N4-C5-O6-C7 174°; C5-O6-C7-C8 -173°; O6-C7-C8-N9 63°,1.36
5,C1-C2-N4-C5 -16°; C2-N4-C5-O6 -73°; N4-C5-O6-C7 179°; C5-O6-C7-C8 174°; O6-C7-C8-N9 -64°,1.59

### CC(=O)NCOCCO

conformer,shape,energy above the lowest (kcal/mol)
1,C1-C2-N4-C5 -175°; C2-N4-C5-O6 99°; N4-C5-O6-C7 -70°; C5-O6-C7-C8 179°; O6-C7-C8-O9 -61°,0.00
2,C1-C2-N4-C5 168°; C2-N4-C5-O6 -84°; N4-C5-O6-C7 176°; C5-O6-C7-C8 -171°; O6-C7-C8-O9 62°,1.73
3,C1-C2-N4-C5 -12°; C2-N4-C5-O6 -71°; N4-C5-O6-C7 -66°; C5-O6-C7-C8 -171°; O6-C7-C8-O9 62°,1.89
4,C1-C2-N4-C5 15°; C2-N4-C5-O6 75°; N4-C5-O6-C7 178°; C5-O6-C7-C8 -176°; O6-C7-C8-O9 61°,2.80
5,C1-C2-N4-C5 -178°; C2-N4-C5-O6 -178°; N4-C5-O6-C7 -88°; C5-O6-C7-C8 63°; O6-C7-C8-O9 49°; hydrogen bond N4-H···O9 2.14 Å,4.27

### CC(=O)NCOCF

conformer,shape,energy above the lowest (kcal/mol)
1,C1-C2-N4-C5 171°; C2-N4-C5-O6 -77°; N4-C5-O6-C7 115°; C5-O6-C7-F8 77°,0.00
2,C1-C2-N4-C5 180°; C2-N4-C5-O6 98°; N4-C5-O6-C7 -85°; C5-O6-C7-F8 -76°,0.21
3,C1-C2-N4-C5 171°; C2-N4-C5-O6 -93°; N4-C5-O6-C7 -87°; C5-O6-C7-F8 67°,0.45
4,C1-C2-N4-C5 9°; C2-N4-C5-O6 72°; N4-C5-O6-C7 62°; C5-O6-C7-F8 66°,1.55
5,C1-C2-N4-C5 17°; C2-N4-C5-O6 76°; N4-C5-O6-C7 171°; C5-O6-C7-F8 69°,2.28

16
CC(=O)NCOCF conformer 1, 0.00 kcal/mol
C -2.1443 -1.3245 -0.8337
C -1.2028 -0.3784 -0.1360
O -1.3941 0.8217 -0.0844
N -0.1021 -0.9566 0.4341
C 0.9519 -0.1458 0.9626
O 1.7739 0.3853 -0.0667
C 1.7201 1.7558 -0.1840
F 2.4660 2.3504 0.8216
H -2.0883 -2.3358 -0.4372
H -3.1565 -0.9447 -0.7401
H -1.8855 -1.3500 -1.8916
H 0.0892 -1.9214 0.2347
H 0.5142 0.6627 1.5438
H 1.5760 -0.7658 1.5997
H 0.7018 2.1294 -0.0912
H 2.1804 2.0176 -1.1315

16
CC(=O)NCOCF conformer 2, 0.21 kcal/mol
C -2.1112 0.6749 -1.3177
C -1.1579 -0.0944 -0.4382
O -1.0329 -1.3024 -0.4922
N -0.4520 0.6757 0.4470
C 0.4991 0.1271 1.3677
O 1.8379 0.2271 0.9071
C 2.2209 -0.8119 0.0848
F 2.4611 -1.9458 0.8359
H -2.5747 -0.0135 -2.0148
H -2.8806 1.1495 -0.7103
H -1.5854 1.4544 -1.8678
H -0.5293 1.6745 0.3794
H 0.4701 0.6929 2.2932
H 0.2312 -0.9111 1.5490
H 3.1551 -0.5221 -0.3860
H 1.4485 -1.0747 -0.6370

16
CC(=O)NCOCF conformer 3, 0.45 kcal/mol
C 1.3754 0.6216 -2.2060
C 0.0240 0.4370 -1.5639
O -0.9918 0.9397 -1.9978
N 0.0271 -0.3937 -0.4691
C -1.1299 -0.5254 0.3552
O -1.1197 0.3624 1.4707
C -0.4762 -0.1386 2.5659
F 0.8894 -0.2803 2.3219
H 1.6939 -0.3130 -2.6657
H 1.2984 1.3879 -2.9690
H 2.1229 0.9089 -1.4679
H 0.9140 -0.6334 -0.0621
H -1.9919 -0.2595 -0.2456
H -1.2112 -1.5499 0.7224
H -0.5929 0.5725 3.3767
H -0.8315 -1.1362 2.8342

16
CC(=O)NCOCF conformer 4, 1.55 kcal/mol
C -0.7442 -0.2360 -2.0165
C 0.6260 0.1642 -1.5349
O 1.6327 0.0048 -2.1936
N 0.6894 0.7550 -0.2940
C -0.3863 0.8553 0.6359
O -0.7338 -0.3793 1.2666
C 0.2735 -0.9194 2.0285
F 0.5452 -0.1084 3.1173
H -1.2439 -0.8750 -1.2908
H -0.6305 -0.7581 -2.9595
H -1.3618 0.6492 -2.1692
H 1.6220 0.9857 0.0046
H -0.1170 1.5871 1.3937
H -1.2997 1.1663 0.1404
H -0.0785 -1.8763 2.3992
H 1.2068 -1.0152 1.4722

### CC(=O)NCOCN(C)C

conformer,shape,energy above the lowest (kcal/mol)
1,C1-C2-N4-C5 -171°; C2-N4-C5-O6 97°; N4-C5-O6-C7 81°; C5-O6-C7-N8 -68°; O6-C7-N8-C9 -66°,0.00
2,C1-C2-N4-C5 -177°; C2-N4-C5-O6 99°; N4-C5-O6-C7 -76°; C5-O6-C7-N8 179°; O6-C7-N8-C9 -66°,0.26
3,C1-C2-N4-C5 22°; C2-N4-C5-O6 72°; N4-C5-O6-C7 87°; C5-O6-C7-N8 -62°; O6-C7-N8-C9 -68°,0.76
4,C1-C2-N4-C5 17°; C2-N4-C5-O6 79°; N4-C5-O6-C7 172°; C5-O6-C7-N8 68°; O6-C7-N8-C9 70°,2.64
5,C1-C2-N4-C5 17°; C2-N4-C5-O6 72°; N4-C5-O6-C7 -179°; C5-O6-C7-N8 180°; O6-C7-N8-C9 -64°,2.80

### CC(=O)NCOCOc1ccccc1

conformer,shape,energy above the lowest (kcal/mol)
1,C1-C2-N4-C5 -165°; C2-N4-C5-O6 75°; N4-C5-O6-C7 82°; C5-O6-C7-O8 -59°; O6-C7-O8-C9 -67°,0.00
2,C1-C2-N4-C5 -173°; C2-N4-C5-O6 84°; N4-C5-O6-C7 -165°; C5-O6-C7-O8 -66°; O6-C7-O8-C9 -72°,2.59
3,C1-C2-N4-C5 10°; C2-N4-C5-O6 71°; N4-C5-O6-C7 62°; C5-O6-C7-O8 59°; O6-C7-O8-C9 73°,2.70
4,C1-C2-N4-C5 17°; C2-N4-C5-O6 72°; N4-C5-O6-C7 88°; C5-O6-C7-O8 -59°; O6-C7-O8-C9 -75°,2.93
5,C1-C2-N4-C5 -170°; C2-N4-C5-O6 94°; N4-C5-O6-C7 176°; C5-O6-C7-O8 65°; O6-C7-O8-C9 76°,3.45